# Tautomeric equilibria, computed (gas phase, 298.15 K, ±0.03 eV)

tautomer A	tautomer B	ΔH (A to B) (eV)	ΔG (A to B) (eV)	B at equilibrium (%)
CC(=O)CC(=O)C=CCC#N	CC(=O)CC(O)=CC=CC#N	0.025	0.047	14
CC(=O)CC(=O)C=CCC#N	C=C(O)C=C(O)CC=CC#N	0.621	0.658	<1
CC(=O)CC(=O)C=CCC#N	C=C(O)CC(=O)CC=CC#N	0.423	0.466	<1
CC(=O)CC(=O)C=CCC#N	CC(=O)CC(=O)CC=CC#N	-0.012	-0.023	71
C=CC(OC=COC(F)(F)F)[N+](=O)[O-]	C=CC(OC=COC(F)(F)F)=[N+]([O-])O	0.420	0.410	<1
O=CC=CC=CC1CC1	OC=CC=CC=C1CC1	0.744	0.740	<1
O=CC=CC=CC1CC1	O=CCC=CC=C1CC1	0.609	0.585	<1
C=CC1NC(Cl)CCC1(C(=O)NCNC)C(=O)OC	C=CC1NC(Cl)CCC1(C(=O)OC)C(O)=NCNC	0.753	0.770	<1
COC(=O)c1cc(CO)ccc1C(N)=O	COC(=O)c1cc(CO)ccc1C(=N)O	0.523	0.537	<1
CC(=O)Nc1cccc(C(=O)CC(F)(F)F)c1	C=C(O)Nc1cccc(C(O)=CC(F)(F)F)c1	1.443	1.471	<1
CC(=O)Nc1cccc(C(=O)CC(F)(F)F)c1	CC(O)=Nc1cccc(C(O)=CC(F)(F)F)c1	0.865	0.897	<1
CC(=O)Nc1cccc(C(=O)CC(F)(F)F)c1	CC(O)=Nc1cccc(C(=O)CC(F)(F)F)c1	0.439	0.468	<1
CC(=O)Nc1cccc(C(=O)CC(F)(F)F)c1	C=C(O)Nc1cccc(C(=O)CC(F)(F)F)c1	1.064	1.098	<1